# Electron affinities of radicals (computed, gas phase, 298.15 K, from a machine-learned potential, ±2 kJ/mol)

radical: anion; electron affinity (kJ/mol)
CC(C[NH])c1ccc([N+](=O)[O-])cc1: CC(C[NH-])c1ccc([N+](=O)[O-])cc1; 142.2
NC(O[CH]C(=O)OC1Cc2ccccc21)c1nn[nH]n1: NC(O[CH-]C(=O)OC1Cc2ccccc21)c1nn[nH]n1; 179.1
[NH]CC(=N)CCC(=O)O: N=C(C[NH-])CCC(=O)O; 189.1
C=CC([N]C=CCC(C)=O)B(O)O: C=CC([N-]C=CCC(C)=O)B(O)O; 191.4
C#CCN(C)C(=O)[CH]P(C)C: C#CCN(C)C(=O)[CH-]P(C)C; 194.5
N=C(CN)C[CH]C(=O)O: N=C(CN)C[CH-]C(=O)O; 196.8
C=CC(NC=C[CH]C(C)=O)B(O)O: C=CC(NC=C[CH-]C(C)=O)B(O)O; 197.0
N#C[CH]C1C(=O)NC1Cl: N#C[CH-]C1C(=O)NC1Cl; 207.7
CCc1cccc(C(=O)[CH]Cl)c1: CCc1cccc(C(=O)[CH-]Cl)c1; 218.3
CC([CH]C=O)c1ccc([N+](=O)[O-])cc1: CC([CH-]C=O)c1ccc([N+](=O)[O-])cc1; 235.8
[CH2]C(=O)CC=CNC(C=C)B(O)O: C=CC(NC=CCC([CH2-])=O)B(O)O; 261.1
COC(=O)CC(=O)[N]c1ccccc1: COC(=O)CC(=O)[N-]c1ccccc1; 280.9
COC(=O)[CH]C(=O)Nc1ccccc1: COC(=O)[CH-]C(=O)Nc1ccccc1; 287.0
[C]#CCOC(=N)CC=C: [C-]#CCOC(=N)CC=C; 319.8
C=CC(NC=CCC(C)=O)B([O])O: C=CC(NC=CCC(C)=O)B([O-])O; 331.6
[C]#CCN(C)C(=O)CP(C)C: [C-]#CCN(C)C(=O)CP(C)C; 332.8
[O]B(O)C1=NOCC1: [O-]B(O)C1=NOCC1; 339.2
N=C(CN)CCC([O])=O: N=C(CN)CCC(=O)[O-]; 353.1
N#CCC1C(=O)[N]C1Cl: N#CCC1C(=O)[N-]C1Cl; 380.4
NC(OCC(=O)OC1Cc2ccccc21)C1=N[N]N=N1: NC(OCC(=O)OC1Cc2ccccc21)c1nn[n-]n1; 414.7